# Geometry and vibrations, calculated (isolated molecules, Å, at the energy minimum)

## CC/C=C(/CO)C1CC1, C8H14O

23
C8H14O
H 1.552 0.223 2.348
C -0.083 -0.458 -0.732
C -2.371 -0.375 0.457
H 2.597 1.641 2.223
H -2.145 -1.362 0.832
C -0.297 -1.673 -1.588
H -1.704 0.936 -1.163
C 1.163 -0.094 -0.397
C 1.586 1.118 0.372
C 2.249 0.752 1.698
H 2.301 1.677 -0.237
H -0.843 0.523 1.780
H 0.640 -2.227 -1.696
H 3.107 0.100 1.536
O -0.832 -1.330 -2.865
C -1.579 0.767 1.029
H -0.217 -0.717 -3.274
H 1.973 -0.749 -0.713
C -1.315 0.303 -0.376
H 0.735 1.774 0.541
H -3.406 -0.209 0.200
H -2.074 1.717 1.167
H -1.039 -2.335 -1.143

Frequencies (harmonic, cm-1): 56, 68, 97, 130, 186, 207, 232, 287, 317, 349, 394, 483, 558, 671, 704, 786, 813, 830, 884, 907, 938, 950, 997, 1042, 1056, 1060, 1084, 1092, 1117, 1131, 1138, 1202, 1209, 1222, 1242, 1298, 1333, 1352, 1376, 1413, 1421, 1442, 1472, 1497, 1505, 1509, 1513, 1516, 1712, 3024, 3034, 3036, 3097, 3100, 3112, 3118, 3126, 3142, 3147, 3155, 3229, 3242, 3832
Zero-point energy: 539.5 kJ/mol
Entropy at 298.15 K (vibrations below 60 cm^-1 counted as 60): 419.4 J/(mol K)
Rotational constants (GHz): 1.998, 1.152, 0.813

## CC/C=C(\CO)C1CC1, C8H14O

23
C8H14O
C -0.697 1.658 0.262
H -0.176 2.532 -0.128
H -0.687 1.716 1.350
H 0.729 -1.499 0.058
C 1.215 -0.460 -2.370
H -0.971 -1.921 3.474
O -2.033 1.774 -0.229
H 1.836 -1.081 -1.743
H -0.084 0.208 2.489
H 1.332 1.618 -3.178
H -2.503 0.979 0.033
H -0.725 0.574 -2.290
H 2.154 1.376 -1.566
H 1.111 -1.068 2.455
C 0.156 -0.750 2.030
C 0.310 -0.624 0.545
H -0.699 -2.742 1.937
C -0.036 0.405 -0.241
H 0.984 -0.881 -3.337
H -1.894 -1.455 2.043
C 0.173 0.392 -1.714
C 1.420 1.028 -2.278
C -0.915 -1.778 2.396

Frequencies (harmonic, cm-1): 28, 54, 69, 120, 174, 208, 243, 277, 301, 347, 440, 494, 507, 667, 714, 790, 811, 835, 889, 895, 940, 945, 991, 1038, 1048, 1064, 1077, 1083, 1096, 1141, 1161, 1196, 1204, 1224, 1249, 1297, 1335, 1361, 1382, 1412, 1414, 1433, 1471, 1493, 1505, 1510, 1515, 1524, 1719, 3036, 3038, 3054, 3093, 3104, 3116, 3119, 3138, 3143, 3152, 3162, 3231, 3244, 3830
Zero-point energy: 539.2 kJ/mol
Entropy at 298.15 K (vibrations below 60 cm^-1 counted as 60): 424.8 J/(mol K)
Rotational constants (GHz): 2.049, 1.058, 0.787

## C=C(C)C(O)(O)CCc1ccccc1, C12H16O2

30
C12H16O2
O -1.202 -1.744 0.465
C -2.981 1.254 -0.992
H 1.581 -1.699 1.617
H 2.786 -0.366 3.316
H -0.082 0.420 1.066
C 1.098 -1.070 -0.979
H 2.302 1.349 -1.290
H -3.339 -2.182 -0.598
C 2.008 -0.741 1.352
H 0.992 -2.096 -0.632
C -0.289 -0.515 -1.319
H -1.855 -1.743 1.171
C -2.683 -0.178 -0.660
H -2.910 1.874 -0.101
C 3.080 1.726 0.671
C 1.859 -0.271 0.047
H 3.741 1.837 2.713
C 2.682 0.014 2.310
H 3.498 2.686 0.399
C 3.218 1.250 1.972
H -4.566 -0.935 -1.203
H -0.205 0.498 -1.712
H -0.725 -1.137 -2.102
C -3.578 -1.154 -0.824
O -0.994 0.537 0.778
H -3.977 1.347 -1.418
C 2.407 0.971 -0.281
C -1.283 -0.481 -0.154
H 1.676 -1.097 -1.904
H -2.260 1.647 -1.709

Frequencies (harmonic, cm-1): 35, 44, 63, 69, 148, 168, 182, 211, 294, 336, 350, 358, 381, 388, 409, 420, 486, 516, 526, 553, 569, 600, 629, 713, 728, 752, 763, 780, 864, 902, 920, 934, 946, 955, 991, 992, 1007, 1019, 1023, 1045, 1053, 1074, 1086, 1120, 1128, 1173, 1199, 1219, 1235, 1264, 1287, 1328, 1346, 1358, 1380, 1383, 1411, 1436, 1451, 1478, 1486, 1486, 1497, 1502, 1532, 1630, 1653, 1702, 3042, 3046, 3056, 3100, 3111, 3116, 3136, 3151, 3168, 3179, 3188, 3196, 3208, 3242, 3775, 3809
Zero-point energy: 672.8 kJ/mol
Entropy at 298.15 K (vibrations below 60 cm^-1 counted as 60): 486.7 J/(mol K)
Rotational constants (GHz): 1.492, 0.392, 0.378

## Cc1nc(S(C)(=O)=O)co1, C5H7NO3S

17
C5H7NO3S
H 0.140 2.021 -2.753
H 2.289 -0.556 2.928
S 0.144 -0.330 2.103
N 0.038 0.753 -0.445
O -1.511 -0.526 -1.406
C -0.601 1.231 -2.813
H -0.338 0.544 -3.615
C -1.339 -0.990 -0.139
H -1.573 1.663 -3.041
C -0.645 0.520 -1.517
C -0.406 -0.213 0.449
C 1.884 -0.530 1.919
H 2.082 -1.461 1.397
H 2.269 0.327 1.373
O -0.422 -1.540 2.621
O -0.089 0.918 2.758
H -1.924 -1.830 0.182

Frequencies (harmonic, cm-1): 55, 92, 112, 131, 208, 233, 295, 305, 336, 374, 445, 510, 563, 644, 698, 709, 784, 824, 931, 968, 978, 995, 1042, 1073, 1141, 1170, 1215, 1272, 1338, 1353, 1386, 1422, 1458, 1465, 1488, 1492, 1594, 1635, 3061, 3063, 3134, 3168, 3175, 3179, 3313
Zero-point energy: 327.9 kJ/mol
Entropy at 298.15 K (vibrations below 60 cm^-1 counted as 60): 412.3 J/(mol K)
Rotational constants (GHz): 2.759, 0.744, 0.674

## CSC[C@](C)(C[C@H](/N=C/C1CCC1)NC(C)(C)C)Nc1nnon1, C16H30N6OS

54
C16H30N6OS
H -2.327 -3.923 -2.048
H 4.533 -0.527 -1.019
C 2.343 -2.171 -1.317
C -0.382 3.317 1.592
H -0.219 1.858 -1.551
H -2.061 -3.819 1.659
O -4.783 2.926 -0.759
N -2.971 3.767 0.001
C 2.802 -1.423 -0.070
S 1.646 3.225 -1.028
N 1.624 -1.052 0.733
C -0.069 2.672 -0.842
H 1.407 1.496 1.248
N -4.101 4.074 -0.463
H 3.968 -1.840 1.705
N -3.995 1.844 -0.457
C -0.477 2.194 0.563
N -0.650 -0.761 -0.163
C -3.246 -4.501 -0.048
H -0.985 4.174 1.305
H 0.742 5.385 -1.588
C 0.654 -0.154 0.142
H 2.423 5.449 -1.035
H 0.657 3.629 1.692
C 3.636 -2.354 0.801
C 0.428 1.054 1.056
N -1.853 1.667 0.506
H -2.850 -1.932 -0.624
H -0.058 -2.603 0.525
H 3.978 0.331 0.422
C -0.851 -1.989 0.089
H -4.233 -4.286 -0.454
H 1.695 -1.555 -1.941
H 1.024 0.206 -0.822
H 0.028 0.694 2.008
C -2.897 2.382 0.015
C 3.648 -0.210 -0.467
H -3.205 -5.544 0.257
H -3.588 -2.918 1.550
H 3.052 -3.225 1.094
H -0.731 2.954 2.558
C 1.446 5.008 -0.850
H -1.196 -4.507 -0.810
H 3.096 0.486 -1.098
C -2.134 -3.975 -0.979
H 1.796 -3.073 -1.042
H -1.856 0.701 0.179
H 1.928 -0.701 1.631
H 3.207 -2.459 -1.916
C -2.153 -2.644 -0.183
H -0.714 3.495 -1.150
C -2.819 -3.430 0.977
H 1.116 5.277 0.149
H 4.523 -2.689 0.263

Frequencies (harmonic, cm-1): 11, 24, 37, 41, 45, 50, 54, 59, 74, 82, 92, 118, 132, 160, 170, 186, 203, 218, 224, 232, 255, 268, 280, 281, 288, 296, 312, 335, 360, 365, 372, 398, 410, 418, 442, 454, 470, 483, 569, 589, 614, 639, 661, 687, 724, 736, 760, 764, 784, 786, 806, 820, 835, 851, 863, 878, 914, 923, 927, 929, 943, 945, 958, 960, 966, 979, 988, 992, 994, 1002, 1034, 1045, 1051, 1055, 1066, 1084, 1100, 1119, 1134, 1146, 1173, 1206, 1210, 1217, 1249, 1252, 1260, 1263, 1269, 1270, 1275, 1278, 1286, 1288, 1315, 1329, 1334, 1354, 1361, 1366, 1388, 1399, 1404, 1407, 1415, 1431, 1467, 1469, 1474, 1478, 1481, 1482, 1485, 1489, 1491, 1491, 1492, 1507, 1509, 1517, 1517, 1520, 1527, 1533, 1637, 1720, 3026, 3028, 3029, 3036, 3041, 3047, 3048, 3053, 3055, 3056, 3058, 3072, 3086, 3094, 3100, 3106, 3109, 3110, 3114, 3118, 3120, 3122, 3124, 3124, 3137, 3140, 3148, 3152, 3382, 3536
Zero-point energy: 1220.0 kJ/mol
Entropy at 298.15 K (vibrations below 60 cm^-1 counted as 60): 739.5 J/(mol K)
Rotational constants (GHz): 0.217, 0.167, 0.103

## CSC[C@](C)(C[C@H](/N=C\C1CCC1)NC(C)(C)C)Nc1nnon1, C16H30N6OS

54
C16H30N6OS
H 1.910 1.443 -2.233
C 0.263 -1.134 0.509
N 0.410 -0.112 1.550
H -3.509 1.264 1.192
N 2.859 0.659 0.249
H 4.044 0.149 -2.105
H -0.099 1.629 2.397
H -0.488 -0.876 -0.238
C -1.123 2.939 0.130
C 3.421 1.873 0.065
H -3.426 -2.066 1.971
H -0.939 -4.799 1.644
H -0.674 3.091 -0.849
C 2.310 -0.160 -0.844
H 0.399 1.714 -4.212
C -2.665 1.948 1.240
H -2.022 -1.394 2.816
H -2.976 4.120 0.678
H -3.088 -3.397 -0.148
N -0.106 -2.403 1.112
C -2.641 3.161 0.290
N 3.860 2.406 -1.045
C -2.040 -3.099 -0.191
H 1.432 -2.114 -0.951
H -1.230 -3.810 3.083
H -3.170 2.947 -0.637
S 0.391 -0.286 -2.869
C -1.324 1.475 0.615
H -0.982 1.686 -3.087
H -1.459 -3.915 -0.618
C 1.344 0.693 -1.681
H 3.071 -1.262 -2.535
C -1.527 -2.769 1.207
N 3.623 2.718 1.153
H -1.506 0.814 -0.232
C -0.365 1.088 -3.755
C 1.609 -1.355 -0.189
H -0.993 0.664 -4.535
H 0.327 -2.454 2.027
H -2.595 -4.403 2.135
H -0.560 3.510 0.870
C -0.290 0.953 1.559
H -1.963 -2.242 -0.861
C 3.460 -0.677 -1.703
H 4.113 -1.308 -1.100
C -2.409 -1.691 1.840
H -2.463 -0.806 1.209
H 2.375 0.569 1.132
N 4.186 3.751 0.717
C -1.575 -4.025 2.070
O 4.366 3.625 -0.636
H 2.298 -1.793 0.538
H -2.512 2.253 2.276
H 0.651 1.209 -1.018

Frequencies (harmonic, cm-1): 17, 20, 36, 37, 50, 56, 68, 77, 80, 96, 104, 136, 145, 156, 172, 183, 193, 208, 222, 235, 247, 260, 273, 280, 294, 297, 310, 315, 347, 359, 372, 393, 412, 432, 445, 463, 483, 507, 564, 588, 601, 631, 652, 664, 708, 740, 758, 763, 780, 786, 795, 809, 828, 833, 861, 899, 905, 909, 914, 928, 944, 948, 959, 964, 974, 975, 984, 984, 988, 1006, 1028, 1047, 1050, 1051, 1060, 1085, 1092, 1106, 1115, 1151, 1165, 1190, 1213, 1220, 1246, 1250, 1252, 1260, 1262, 1267, 1274, 1278, 1286, 1289, 1308, 1322, 1338, 1351, 1359, 1371, 1392, 1398, 1407, 1417, 1426, 1428, 1457, 1468, 1475, 1481, 1482, 1487, 1489, 1490, 1492, 1493, 1495, 1501, 1508, 1514, 1516, 1523, 1526, 1566, 1652, 1695, 3029, 3031, 3036, 3038, 3042, 3047, 3050, 3055, 3059, 3059, 3071, 3072, 3091, 3102, 3103, 3105, 3109, 3114, 3118, 3120, 3124, 3124, 3126, 3130, 3132, 3136, 3138, 3147, 3508, 3534
Zero-point energy: 1220.4 kJ/mol
Entropy at 298.15 K (vibrations below 60 cm^-1 counted as 60): 732.0 J/(mol K)
Rotational constants (GHz): 0.275, 0.151, 0.140